**Bond strengths, calculated (gas phase, 298.15 K, machine-learned potential, ±1.9 kJ/mol)**

CCCSCC1CO1

| bond | radicals formed | bond dissociation enthalpy (kJ/mol) |
| --- | --- | --- |
| C-S | CCC[S] + [CH2]C1CO1 | 300.6 |
| C-S | [CH2]CC + [S]CC1CO1 | 312.8 |
| C-C | [CH2]C + [CH2]SCC1CO1 | 344.5 |
| C-C | [CH3] + [CH2]CSCC1CO1 | 370.2 |
| C-C | [CH2]SCCC + [CH]1CO1 | 372.4 |
| C-H | CCCS[CH]C1CO1 + [H] | 384.8 |
| C-H | CC[CH]SCC1CO1 + [H] | 393.0 |
| C-H | C[CH]CSCC1CO1 + [H] | 412.4 |
| C-H | [CH2]CCSCC1CO1 + [H] | 425.3 |
| C-H | CCCSCC1[CH]O1 + [H] | 434.7 |
| C-H | CCCSC[C]1CO1 + [H] | 435.7 |

CCCSCCN

| bond | radicals formed | bond dissociation enthalpy (kJ/mol) |
| --- | --- | --- |
| C-S | [CH2]CC + NCC[S] | 304.8 |
| C-S | CCC[S] + [CH2]CN | 309.0 |
| C-C | [CH2]SCCC + [CH2]N | 312.7 |
| C-C | [CH2]C + [CH2]SCCN | 338.8 |
| C-N | [CH2]CSCCC + [NH2] | 356.0 |
| C-C | [CH3] + [CH2]CSCCN | 372.7 |
| C-H | CCCSC[CH]N + [H] | 374.0 |
| C-H | CC[CH]SCCN + [H] | 386.0 |
| C-H | CCCS[CH]CN + [H] | 387.5 |
| C-H | C[CH]CSCCN + [H] | 407.2 |
| N-H | CCCSCC[NH] + [H] | 417.9 |
| C-H | [CH2]CCSCCN + [H] | 422.7 |

CCCSCCO

| bond | radicals formed | bond dissociation enthalpy (kJ/mol) |
| --- | --- | --- |
| C-S | [CH2]CC + OCC[S] | 307.9 |
| C-S | CCC[S] + [CH2]CO | 313.5 |
| C-C | [CH2]SCCC + [CH2]O | 335.4 |
| C-C | [CH2]C + [CH2]SCCO | 340.3 |
| C-C | [CH3] + [CH2]CSCCO | 369.9 |
| C-H | CC[CH]SCCO + [H] | 388.3 |
| C-H | CCCSC[CH]O + [H] | 389.8 |
| C-H | CCCS[CH]CO + [H] | 391.6 |
| C-O | [CH2]CSCCC + [OH] | 396.6 |
| C-H | C[CH]CSCCO + [H] | 410.0 |
| C-H | [CH2]CCSCCO + [H] | 424.4 |
| O-H | CCCSCC[O] + [H] | 443.7 |

CCCSCN(C)C

| bond | radicals formed | bond dissociation enthalpy (kJ/mol) |
| --- | --- | --- |
| C-S | CCC[S] + [CH2]N(C)C | 276.7 |
| C-S | [CH2]CC + CN(C)C[S] | 303.2 |
| C-N | [CH2]SCCC + C[N]C | 304.0 |
| C-N | CCCSC[N]C + [CH3] | 329.0 |
| C-C | [CH2]C + [CH2]SCN(C)C | 338.4 |
| C-C | [CH3] + [CH2]CSCN(C)C | 369.6 |
| C-H | CCCS[CH]N(C)C + [H] | 371.6 |
| C-H | [CH2]N(C)CSCCC + [H] | 383.1 |
| C-H | CC[CH]SCN(C)C + [H] | 391.1 |
| C-H | C[CH]CSCN(C)C + [H] | 405.9 |
| C-H | [CH2]CCSCN(C)C + [H] | 425.3 |

CCCSCO

| bond | radicals formed | bond dissociation enthalpy (kJ/mol) |
| --- | --- | --- |
| C-S | CCC[S] + [CH2]O | 301.2 |
| C-S | [CH2]CC + OC[S] | 311.3 |
| C-C | [CH2]C + [CH2]SCO | 345.3 |
| C-O | [CH2]SCCC + [OH] | 367.9 |
| C-C | [CH3] + [CH2]CSCO | 370.4 |
| C-H | CCCS[CH]O + [H] | 386.5 |
| C-H | CC[CH]SCO + [H] | 394.3 |
| C-H | C[CH]CSCO + [H] | 406.7 |
| C-H | [CH2]CCSCO + [H] | 424.8 |
| O-H | CCCSC[O] + [H] | 436.1 |

CCCSCS(C)(=O)=O

| bond | radicals formed | bond dissociation enthalpy (kJ/mol) |
| --- | --- | --- |
| C-S | [CH2]SCCC + C[S](=O)=O | 270.4 |
| C-S | CCCSC[S](=O)=O + [CH3] | 302.9 |
| C-S | [CH2]CC + CS(=O)(=O)C[S] | 321.0 |
| C-S | CCC[S] + [CH2]S(C)(=O)=O | 321.6 |
| C-C | [CH2]C + [CH2]SCS(C)(=O)=O | 350.1 |
| C-C | [CH3] + [CH2]CSCS(C)(=O)=O | 369.3 |
| C-H | CCCS[CH]S(C)(=O)=O + [H] | 388.8 |
| C-H | CC[CH]SCS(C)(=O)=O + [H] | 396.2 |
| C-H | C[CH]CSCS(C)(=O)=O + [H] | 409.9 |
| C-H | [CH2]CCSCS(C)(=O)=O + [H] | 425.5 |
| C-H | [CH2]S(=O)(=O)CSCCC + [H] | 438.7 |